Vibrations of CCNC(=O)NC(C)=O, C5H10N2O2, calculated (isolated molecules, harmonic)

Harmonic vibrations (cm^-1): 26, 48, 69, 104, 158, 178, 241, 311, 344, 421, 463, 563, 591, 623, 676, 725, 778, 790, 899, 958, 1006, 1029, 1062, 1113, 1162, 1193, 1256, 1275, 1347, 1398, 1407, 1420, 1473, 1489, 1495, 1501, 1511, 1515, 1597, 1752, 1786, 3044, 3060, 3071, 3114, 3126, 3138, 3139, 3167, 3535, 3642
Zero-point energy: 99.8 kcal/mol
Entropy at 298.15 K (vibrations below 60 cm^-1 counted as 60): 420.7 J/(mol K)
Rotational constants (GHz): 3.398, 0.907, 0.768